**Bonds broken and formed, computed (gas phase, 298.15 K, bond dissociation enthalpies in kcal/mol, machine-learned potential, ±0.5 kcal/mol)**

C=CCC(O)CC1CC1 + hydrogen peroxide (OO) → OCC(O)CC1CC1 + vinyl alcohol (C=CO)
Broken: C-C in C=CCC(O)CC1CC1 101.8, O-O in hydrogen peroxide (OO) 50.1
Formed: C-O in OCC(O)CC1CC1 96.6, C-O in vinyl alcohol (C=CO) 109.7
ΔH = 151.9 - 206.3 = -54.4 kcal/mol

Cc1nccc(CO)n1 + hydrogen chloride (Cl) → OCCl + Cc1ncccn1
Broken: C-C in Cc1nccc(CO)n1 97.0, Cl-H in hydrogen chloride (Cl) 103.0
Formed: C-Cl in OCCl 83.2, C-H in Cc1ncccn1 106.1
ΔH = 200.0 - 189.3 = 10.7 kcal/mol

CC#CC1CS1 + hydrogen bromide (Br) → bromomethane (CBr) + C#CC1CS1
Broken: C-C in CC#CC1CS1 125.0, Br-H in hydrogen bromide (Br) 87.2
Formed: C-Br in bromomethane (CBr) 70.2, C-H in C#CC1CS1 132.3
ΔH = 212.2 - 202.5 = 9.7 kcal/mol

C=Cc1ccc(S)cn1 + methane (C) → propene (C=CC) + 3-mercaptopyridine (Sc1cccnc1)
Broken: C-C in C=Cc1ccc(S)cn1 113.4, C-H in methane (C) 104.7
Formed: C-C in propene (C=CC) 101.1, C-H in 3-mercaptopyridine (Sc1cccnc1) 108.1
ΔH = 218.1 - 209.2 = 8.9 kcal/mol